Calculated positions (Å) and forces (eV/Å, ±0.009), one bond to hydrogen stretched or pressed. Atoms in the order of the SMILES, hydrogens last

molecule	bond	relaxed length (Å)	length (Å)	force on H, away from its neighbour (eV/Å)	energy above the relaxed shape (eV)
FCN1CCCO1	C5–H13	1.08	1.41	-4.54	1.00
C=C(/C=C/c1ccc(C)cc1)CCl	C7–H19	1.08	0.99	3.84	0.15
C=C(C)[C@@H]1O[C@H]1NC(C)=O	C3–H15	1.09	0.96	6.50	0.37

**FCN1CCCO1**

15
positions, forces
F 0.24 -1.45 -1.36 -0.01 -0.04 0.03
C -0.29 -1.80 -0.10 0.03 0.00 -0.04
N -0.42 -0.72 0.79 -0.04 0.04 -0.01
C -1.09 0.47 0.27 0.05 -0.13 -0.27
C 0.01 1.31 -0.39 -0.02 -0.51 -3.67
C 1.29 0.73 0.23 0.07 -0.09 -0.29
O 0.86 -0.24 1.20 -0.03 0.04 0.00
H 0.39 -2.53 0.32 0.00 0.00 0.00
H -1.28 -2.21 -0.29 0.00 -0.01 0.00
H -1.54 0.99 1.11 0.03 0.06 0.01
H -1.87 0.17 -0.42 -0.01 0.00 0.02
H -0.11 2.37 -0.15 0.00 0.00 -0.31
H 0.02 1.15 -1.79 -0.02 0.58 4.50
H 1.88 1.46 0.78 -0.03 0.03 -0.01
H 1.91 0.25 -0.53 0.00 0.01 0.04

**C=C(/C=C/c1ccc(C)cc1)CCl**

26
positions, forces
C 3.09 -0.24 3.19 0.01 -0.01 -0.01
C 2.82 -0.26 1.88 0.01 0.01 -0.02
C 1.44 -0.14 1.40 -0.01 0.00 0.02
C 1.08 -0.14 0.11 -0.01 0.01 0.01
C -0.29 -0.02 -0.40 0.01 -0.01 0.01
C -1.43 -0.12 0.42 0.05 0.02 -0.09
C -2.70 0.01 -0.11 2.91 0.27 -2.22
C -2.89 0.25 -1.48 0.14 0.00 -0.06
C -4.27 0.38 -2.05 -0.02 0.00 0.03
C -1.77 0.34 -2.29 -0.04 0.01 0.00
C -0.49 0.20 -1.76 -0.01 -0.01 0.03
C 3.93 -0.43 0.90 0.02 0.00 0.05
Cl 4.28 1.08 0.00 0.00 0.00 0.00
H 4.10 -0.33 3.56 0.00 0.00 0.00
H 2.30 -0.14 3.93 -0.01 0.00 0.01
H 0.69 -0.04 2.18 0.01 0.00 -0.02
H 1.84 -0.18 -0.66 0.02 0.00 -0.01
H -1.32 -0.31 1.48 0.00 0.00 0.02
H -3.49 -0.06 0.49 -3.05 -0.28 2.31
H -4.33 1.24 -2.73 0.00 -0.01 0.00
H -5.01 0.52 -1.27 -0.01 0.00 -0.01
H -4.55 -0.51 -2.62 0.00 0.00 0.00
H -1.89 0.52 -3.35 0.00 0.00 -0.01
H 0.37 0.28 -2.41 0.01 0.00 -0.01
H 4.85 -0.70 1.41 -0.03 0.01 -0.02
H 3.70 -1.18 0.15 0.00 -0.01 -0.02

**C=C(C)[C@@H]1O[C@H]1NC(C)=O**

21
positions, forces
C 1.58 2.78 1.14 -0.02 -0.03 0.03
C 0.68 1.80 1.29 -0.06 -0.07 -0.10
C 0.25 1.26 2.62 -2.45 -3.40 -4.58
C 0.07 1.20 0.08 0.02 0.00 0.00
O -1.35 0.88 0.14 -0.01 -0.01 0.00
C -0.41 -0.18 0.02 0.00 0.05 -0.01
N -0.43 -0.89 -1.21 0.01 -0.01 0.04
C -0.59 -2.25 -1.25 -0.01 -0.04 0.00
C -0.73 -2.83 -2.64 0.01 0.02 0.02
O -0.60 -2.94 -0.25 0.00 0.03 -0.03
H 1.85 3.14 0.16 0.00 0.01 0.00
H 2.06 3.23 1.99 0.01 0.01 0.01
H 0.57 0.23 2.75 -0.04 -0.04 -0.08
H -0.83 1.28 2.70 -0.01 -0.06 -0.07
H 0.63 1.79 3.33 2.56 3.56 4.80
H 0.36 1.66 -0.86 -0.01 0.00 0.00
H -0.33 -0.85 0.86 0.01 -0.01 0.01
H -0.52 -0.36 -2.06 0.00 0.00 -0.02
H -1.65 -3.42 -2.67 -0.01 -0.01 0.00
H 0.10 -3.51 -2.82 0.01 -0.01 0.00
H -0.76 -2.08 -3.42 0.00 0.00 -0.01